Calculated reaction thermochemistry (gas phase, 298.15 K, from a machine-learned potential, ±0.6 kcal/mol)

reaction: type | ΔH (kcal/mol) | Gibbs energy of reaction (kcal/mol)
- CN1CC2CCCC2C1 + ClCl (chlorine) -> ClCN1CC2CCCC2C1 + Cl (hydrogen chloride): chlorination of a saturated carbon | -34.3 | -33.9
- CN1CC2CCCC2C1 + ClCl (chlorine) -> CN1CC2CCCC2C1Cl + Cl (hydrogen chloride): chlorination of a saturated carbon | -37.1 | -36.8
- C#CCC(=O)O (carboxymethylacetylene) + C (methane) -> C#CCC (ethylacetylene) + O=CO (formic acid): exchange of groups with methane | 6.3 | 4.7
- C#CCC(=O)O (carboxymethylacetylene) -> C#CC (propyne) + O=C=O (carbon dioxide): loss of carbon dioxide | -10.8 | -20.2
- C#CCC(=O)O (carboxymethylacetylene) + ClCl (chlorine) -> C#CC(Cl)C(=O)O + Cl (hydrogen chloride): chlorination of a saturated carbon | -21.2 | -20.7
- C#CCC(=O)O (carboxymethylacetylene) + C (methane) -> C#C (acetylene) + CCC(=O)O (propionic acid): exchange of groups with methane | 3.2 | 3.2
- NCNC(=O)NCN + ClCl (chlorine) -> NCNC(=O)NC(N)Cl + Cl (hydrogen chloride): chlorination of a saturated carbon | -30.3 | -30.4
- NCNC(=O)NCN + O (water) -> NCN + NCNC(=O)O: hydrolysis of the C(=O)-N bond | 4.3 | 2.7
- OCC=NCCO + C (methane) -> CC=NCCO + CO (methanol): exchange of groups with methane | 6.4 | 4.2
- OCC=NCCO -> C=CN=CCO + O (water): loss of water | 6.5 | -4.3
- OCC=NCCO + [H][H] (hydrogen) -> OCCNCCO: hydrogenation of the C=N bond | -19.6 | -11.0
- OCC=NCCO -> O=CCN=CCO + [H][H] (hydrogen): loss of hydrogen from the alcohol | 20.2 | 11.1
- CS(=O)C1C=CCOO1 + O (water) -> CS(=O)C1CC(O)COO1: addition of water to the C=C bond | -10.3 | 1.1
- CS(=O)C1C=CCOO1 + [H][H] (hydrogen) -> CS(=O)C1CCCOO1: hydrogenation of the C=C bond | -27.8 | -18.7
- CS(=O)C1C=CCOO1 + O (water) -> CS(=O)C1OOCCC1O: addition of water to the C=C bond | -12.8 | -0.7
- CS(=O)C1C=CCOO1 + BrBr (bromine) -> CS(=O)C1OOCC(Br)C1Br: addition of bromine to the C=C bond | -25.8 | -13.9
- C=CC=C(C=O)CN + CN (methylamine) -> C=CC=C(C=NC)CN + O (water): imine formation with methylamine | -4.7 | -3.3
- C=CC=C(C=O)CN + O (water) -> C=CC(O)C(C=O)CN: addition of water to the C=C bond | -2.0 | 9.4
- C=CC=C(C=O)CN + C=CC=C (1,3-butadiene) -> C=CC1CC=CCC1(C=O)CN: Diels-Alder reaction with 1,3-butadiene | -31.4 | -16.1
- C=CC=C(C=O)CN + Cl (hydrogen chloride) -> C=CCC(Cl)(C=O)CN: addition of hydrogen chloride to the C=C bond | -7.1 | 3.7
- O=C1CCC(C2CO2)N1 + ClCl (chlorine) -> O=C1CCC(Cl)(C2CO2)N1 + Cl (hydrogen chloride): chlorination of a saturated carbon | -33.4 | -32.5
- O=C1CCC(C2CO2)N1 + ClCl (chlorine) -> O=C1CCC(C2OC2Cl)N1 + Cl (hydrogen chloride): chlorination of a saturated carbon | -30.2 | -29.8
- O=C1CCC(C2CO2)N1 + O (water) -> O=C1CCC(C(O)CO)N1: opening of the epoxide with water | -22.8 | -12.4
- BrCCc1ccco1 + ClCl (chlorine) -> Clc1ccoc1CCBr + Cl (hydrogen chloride): chlorination of the aromatic ring | -26.6 | -26.0
- BrCCc1ccco1 + O[N+](=O)[O-] (nitric acid) -> O=[N+]([O-])c1ccoc1CCBr + O (water): nitration of the aromatic ring with nitric acid | -28.4 | -26.1
- BrCCc1ccco1 + ClCl (chlorine) -> ClC(CBr)c1ccco1 + Cl (hydrogen chloride): chlorination of a saturated carbon | -28.1 | -27.1
- BrCCc1ccco1 + ClCl (chlorine) -> ClC(Br)Cc1ccco1 + Cl (hydrogen chloride): chlorination of a saturated carbon | -26.5 | -25.5